# Proton affinities, computed (isolated molecules, 298.15 K, ±2 kJ/mol)

## O=S1(=O)CCC=C1B(O)O

| ion formed | atom | proton affinity (kJ/mol) |
| --- | --- | --- |
| O=S1(=[OH+])CCC=C1B(O)O | O | 833.2 |
| O=S1(=O)CCC=C1B(O)[OH2+] | O | 734.4 |

## O=S1(=O)CCC=C1C(F)F

| ion formed | atom | proton affinity (kJ/mol) |
| --- | --- | --- |
| O=S1(=[OH+])CCC=C1C(F)F | O | 805.2 |

## O=S1(=O)CCC=C1C1CCC1

| ion formed | atom | proton affinity (kJ/mol) |
| --- | --- | --- |
| O=S1(=[OH+])CCC=C1C1CCC1 | O | 832.8 |

## O=S1(=O)CCC=C1C1CO1

| ion formed | atom | proton affinity (kJ/mol) |
| --- | --- | --- |
| O=S1(=[OH+])CCC=C1C1CO1 | O | 841.5 |
| O=S1(=O)CCC=C1C1C[OH+]1 | O | 838.3 |

## O=S1(=O)CCC=C1CF

| ion formed | atom | proton affinity (kJ/mol) |
| --- | --- | --- |
| O=S1(=[OH+])CCC=C1CF | O | 818.5 |

## O=S1(=O)CCC=C1CO

| ion formed | atom | proton affinity (kJ/mol) |
| --- | --- | --- |
| O=S1(=[OH+])CCC=C1CO | O | 845.1 |

## O=S1(=O)CCC=C1F

| ion formed | atom | proton affinity (kJ/mol) |
| --- | --- | --- |
| O=S1(=[OH+])CCC=C1F | O | 788.8 |

## O=S1(=O)CCC=C1OC(F)(F)F

| ion formed | atom | proton affinity (kJ/mol) |
| --- | --- | --- |
| O=S1(=[OH+])CCC=C1OC(F)(F)F | O | 794.7 |
| O=S1(=O)CCC=C1[OH+]C(F)(F)F | O | 658.6 |